Isomers of C10H9Cl2NO (computed, gas phase, 298.15 K, from a machine-learned potential, ±1 kJ/mol)

{"isomer": "O=C1N[C@@H](c2ccc(Cl)cc2)[C@@H]1CCl", "relative_enthalpy_kj_per_mol": 0.0}
{"isomer": "O=C1N[C@@H](c2ccc(Cl)cc2)[C@H]1CCl", "relative_enthalpy_kj_per_mol": 2.0}